Calculated enthalpies of homolysis (isolated molecules, 298.15 K, some bonds left out, from a machine-learned potential, ±0.5 kcal/mol)

O=C(OCO)C(O)S

bond	radicals formed	enthalpy of homolysis (kcal/mol)
O-H	[O]COC(=O)C(O)S + hydrogen atom, [H]	107.5
O-H	[O]C(S)C(=O)OCO + hydrogen atom, [H]	106.9
C-O	[CH2]OC(=O)C(O)S + hydroxyl radical, [OH]	100.8
C-O	O=[C]C(O)S + [O]CO	99.8
C-H	O=C(O[CH]O)C(O)S + hydrogen atom, [H]	98.6
S-H	O=C(OCO)C(O)[S] + hydrogen atom, [H]	88.5
C-C	O=[C]OCO + O[CH]S	85.7
C-H	O=C(OCO)[C](O)S + hydrogen atom, [H]	85.1
C-O	O=C([CH]S)OCO + hydroxyl radical, [OH]	79.4
C-S	O=C([CH]O)OCO + sulfanyl radical, [SH]	58.4

NC1CCNC(=O)C1

bond	radicals formed	enthalpy of homolysis (kcal/mol)
N-H	NC1CC[N]C(=O)C1 + hydrogen atom, [H]	107.3
N-H	[NH]C1CCNC(=O)C1 + hydrogen atom, [H]	100.9
C-H	NC1[CH]CNC(=O)C1 + hydrogen atom, [H]	100.5
C-H	NC1[CH]C(=O)NCC1 + hydrogen atom, [H]	94.9
C-H	N[C]1CCNC(=O)C1 + hydrogen atom, [H]	91.2
C-H	NC1C[CH]NC(=O)C1 + hydrogen atom, [H]	91.0
C-N	amino radical, [NH2] + O=C1C[CH]CCN1	86.4

C=C(O)COC

bond	radicals formed	enthalpy of homolysis (kcal/mol)
C-H	[CH]=C(O)COC + hydrogen atom, [H]	115.2
C-O	C=[C]COC + hydroxyl radical, [OH]	111.6
C-C	C=[C]O + [CH2]OC	98.7
C-H	[CH2]OCC(=C)O + hydrogen atom, [H]	97.3
O-H	C=C([O])COC + hydrogen atom, [H]	85.5
C-H	C=C(O)[CH]OC + hydrogen atom, [H]	84.2
C-O	C=C(O)C[O] + methyl radical, [CH3]	83.7
C-O	[CH2]C(=C)O + methoxy radical, C[O]	73.6

CP(C)c1ccoc1

bond	radicals formed	enthalpy of homolysis (kcal/mol)
C-H	CP(C)c1[c]occ1 + hydrogen atom, [H]	120.1
C-H	CP(C)c1[c]coc1 + hydrogen atom, [H]	119.5
C-H	CP(C)c1c[c]oc1 + hydrogen atom, [H]	119.2
C-H	[CH2]P(C)c1ccoc1 + hydrogen atom, [H]	97.6
C-P	C[P]C + [c]1ccoc1	94.2
C-P	methyl radical, [CH3] + C[P]c1ccoc1	71.0

C=NCC#CC

bond	radicals formed	enthalpy of homolysis (kcal/mol)
C-C	[C]#CCN=C + methyl radical, [CH3]	125.8
C-C	[CH2]N=C + [C]#CC	109.5
C-H	[CH]=NCC#CC + hydrogen atom, [H]	97.4
C-H	[CH2]C#CCN=C + hydrogen atom, [H]	91.0
C-H	C=N[CH]C#CC + hydrogen atom, [H]	78.8
C-N	C=[N] + [CH2]C#CC	59.3